**Bond dissociation enthalpy by substituent (calculated, gas phase, 298.15 K, machine-learned potential, ±3 kJ/mol)**

substituent: molecule | product | bond dissociation enthalpy (kJ/mol)
tert-butyl: CC(C)(C)CNS(=O)(=O)c1cccc(Cl)c1 | CC(C)(C)C[N]S(=O)(=O)c1cccc(Cl)c1 + [H] | 420
isopropyl: CC(C)CNS(=O)(=O)c1cccc(Cl)c1 | CC(C)C[N]S(=O)(=O)c1cccc(Cl)c1 + [H] | 421
ethyl: CCCNS(=O)(=O)c1cccc(Cl)c1 | CCC[N]S(=O)(=O)c1cccc(Cl)c1 + [H] | 422
dimethylamino: CN(C)CNS(=O)(=O)c1cccc(Cl)c1 | CN(C)C[N]S(=O)(=O)c1cccc(Cl)c1 + [H] | 425
vinyl: C=CCNS(=O)(=O)c1cccc(Cl)c1 | C=CC[N]S(=O)(=O)c1cccc(Cl)c1 + [H] | 426
trifluoromethyl: O=S(=O)(NCC(F)(F)F)c1cccc(Cl)c1 | O=S(=O)([N]CC(F)(F)F)c1cccc(Cl)c1 + [H] | 428
mercapto: O=S(=O)(NCS)c1cccc(Cl)c1 | O=S(=O)([N]CS)c1cccc(Cl)c1 + [H] | 430
phenyl: O=S(=O)(NCc1ccccc1)c1cccc(Cl)c1 | O=S(=O)([N]Cc1ccccc1)c1cccc(Cl)c1 + [H] | 432
hydroxy: O=S(=O)(NCO)c1cccc(Cl)c1 | O=S(=O)([N]CO)c1cccc(Cl)c1 + [H] | 441
bromo: O=S(=O)(NCBr)c1cccc(Cl)c1 | O=S(=O)([N]CBr)c1cccc(Cl)c1 + [H] | 441
nitro: O=[N+]([O-])CNS(=O)(=O)c1cccc(Cl)c1 | O=[N+]([O-])C[N]S(=O)(=O)c1cccc(Cl)c1 + [H] | 449
acetamido: CC(=O)NCNS(=O)(=O)c1cccc(Cl)c1 | CC(=O)NC[N]S(=O)(=O)c1cccc(Cl)c1 + [H] | 452